**Geometry, calculated (isolated molecules, Å, at the energy minimum)**

C#Cn1cnnc1N(NB(O)O)C(=O)F, C5H5BFN5O3:

20
C5H5BFN5O3
C -0.2012 -0.7318 -2.5753
O 0.6221 2.9232 0.0777
O -1.8560 1.3579 3.0633
N 1.2999 -2.5722 0.0147
N -1.0404 0.8519 0.8984
O 0.2362 0.2484 2.9092
C 0.8794 -2.4692 -1.2118
H 0.9356 -3.2262 -1.9729
N 0.0257 0.7075 0.0193
N 1.0488 -1.3645 0.6352
C 0.8073 1.8045 -0.2520
H -1.0931 0.1148 -4.4741
B -0.8473 0.8151 2.3267
N 0.3359 -1.2272 -1.4372
H 0.7536 -0.3336 2.3344
H -1.7234 1.2093 4.0002
H -1.8216 1.3295 0.4841
C 0.4791 -0.5841 -0.2324
F 1.8365 1.4273 -1.0265
C -0.6770 -0.2807 -3.5811

Rotational constants (GHz): 0.868, 0.494, 0.404

C#Cn1cnnc1NC(=O)[C@@H]1C[C@@H]1NN, C8H10N6O:

25
C8H10N6O
C -0.4348 -0.8566 0.2949
C 1.3434 -0.5633 3.7447
H -0.5931 -1.8472 -3.0510
N -0.7139 3.2543 1.9658
H 1.8600 -1.2996 -1.2453
N -1.1685 0.8154 -2.7867
C -0.2527 2.5178 2.9290
N -0.6172 2.5151 0.7937
N 0.2251 0.3588 0.2113
C 0.7800 0.3031 3.1329
H 0.4547 0.6552 -0.7393
C -0.0898 1.3677 1.1033
H 1.8177 -1.3438 4.2846
H -0.1979 2.7791 3.9701
C 1.0550 -1.9389 -1.5772
H 0.6532 0.2918 -3.3480
N 0.0644 0.1384 -2.5416
H -0.8887 -2.6408 -0.7711
C -0.2750 -1.7599 -0.8771
C -0.0646 -1.2703 -2.2968
N 0.1736 1.2985 2.4501
O -1.0953 -1.1739 1.2606
H -1.8611 0.1655 -3.1440
H -1.5103 1.1746 -1.9029
H 1.3358 -2.9409 -1.8600

Rotational constants (GHz): 1.025, 0.448, 0.344